# Tautomers, computed (gas phase, 298.15 K, from a machine-learned potential, ±0.5 kcal/mol)

tautomer A: tautomer B, ΔH (A to B) (kcal/mol), ΔG (A to B) (kcal/mol), B at equilibrium (%)
COC(=O)C1CC=C(O)CC1: COC(=O)C1CCC(=O)CC1, -9.2, -8.9, >99
COC(O)=C1CCC(=O)CC1: COC(=O)C1CCC(=O)CC1, -27.4, -26.6, >99
COC(O)=C1CC=C(O)CC1: COC(=O)C1CCC(=O)CC1, -37.0, -36.3, >99
N#Cc1cccc(C(O)=CC(=O)O)c1: N#Cc1cccc(C(=O)CC(=O)O)c1, 3.5, 2.7, 1
N#Cc1cccc(C(=O)C=C(O)O)c1: N#Cc1cccc(C(=O)CC(=O)O)c1, -2.9, -3.8, >99